# Reaction thermochemistry (calculated, isolated molecules, 298.15 K, machine-learned potential, ±2 kJ/mol)

{"reaction": "CN=CCC=NCC1CC1 + water, O ⇌ O=CCC=NCC1CC1 + methylamine, CN", "reaction_enthalpy_kj_per_mol": 7, "gibbs_energy_of_reaction_kj_per_mol": 2}
{"reaction": "O=CCC=NCCc1ccccc1Cl + hydrogen chloride, Cl ⇌ O=CCC=NCCc1ccccc1 + chlorine, ClCl", "reaction_enthalpy_kj_per_mol": 127, "gibbs_energy_of_reaction_kj_per_mol": 123}
{"reaction": "O=CCCNCO ⇌ O=CCC=NCO + hydrogen, [H][H]", "reaction_enthalpy_kj_per_mol": 100, "gibbs_energy_of_reaction_kj_per_mol": 62}
{"reaction": "C=NCS + propanal, CCC=O ⇌ O=CCC=NCS + methane, C", "reaction_enthalpy_kj_per_mol": -28, "gibbs_energy_of_reaction_kj_per_mol": -21}